Distorted molecules, computed positions (Å) and forces (meV/Å, ±9). Atoms in the order of the SMILES, hydrogens last

**CC(=O)N[C@@H]1O[C@H]1P(C)C**

Energy above the relaxed shape: 2196 meV

{"atoms": ["C", "C", "O", "N", "C", "O", "C", "P", "C", "C", "H", "H", "H", "H", "H", "H", "H", "H", "H", "H", "H", "H"],
 "positions": [[2.122, 1.961, 3.005], [1.416, 0.793, 2.365], [1.325, -0.297, 2.889], [0.838, 1.077, 1.151], [0.216, 0.078, 0.375], [0.786, -0.193, -0.905], [-0.534, 0.413, -0.83], [-2.429, -0.798, -1.618], [-1.431, -0.696, -3.176], [-1.572, -2.192, -0.816], [2.732, 2.504, 2.284], [2.746, 1.591, 3.811], [1.384, 2.65, 3.415], [1.033, 1.961, 0.716], [-0.026, -0.793, 0.967], [-0.529, 1.46, -1.124], [-0.412, -1.079, -3.226], [-1.478, 0.271, -3.676], [-2.101, -1.376, -3.701], [-2.193, -2.913, -1.347], [-1.805, -2.272, 0.244], [-0.523, -2.431, -0.984]],
 "forces": [[-14.0, 0.0, 28.0], [17.0, 81.0, -63.0], [1.0, -58.0, 48.0], [112.0, -56.0, 33.0], [-526.0, 69.0, 49.0], [-799.0, -95.0, -517.0], [-1234.0, -207.0, 348.0], [4888.0, 3052.0, 1736.0], [-1329.0, -906.0, -590.0], [-1195.0, -1065.0, -493.0], [1.0, 3.0, 0.0], [0.0, 5.0, -5.0], [9.0, -6.0, -3.0], [-14.0, -1.0, 7.0], [32.0, 1.0, -6.0], [-123.0, -83.0, -219.0], [-141.0, -9.0, 579.0], [-215.0, -3.0, 247.0], [441.0, -146.0, -1235.0], [317.0, -1259.0, 395.0], [-165.0, 98.0, -67.0], [-63.0, 587.0, -274.0]]}

**CS[C@@H]1C=C1Oc1ccccc1**

Energy above the relaxed shape: 155 meV

{"atoms": ["C", "S", "C", "C", "C", "O", "C", "C", "C", "C", "C", "C", "H", "H", "H", "H", "H", "H", "H", "H", "H", "H"],
 "positions": [[0.462, 2.309, 1.728], [1.439, 0.953, 2.406], [0.168, -0.325, 2.424], [0.558, -1.749, 2.766], [0.202, -1.516, 1.544], [-0.101, -2.043, 0.357], [-0.202, -1.183, -0.726], [0.666, -0.114, -0.894], [0.539, 0.673, -2.035], [-0.429, 0.386, -2.99], [-1.281, -0.698, -2.804], [-1.173, -1.489, -1.668], [0.152, 2.097, 0.707], [1.092, 3.195, 1.738], [-0.411, 2.492, 2.349], [-0.877, 0.114, 2.815], [0.845, -2.4, 3.568], [1.424, 0.093, -0.151], [1.211, 1.508, -2.178], [-0.517, 0.999, -3.875], [-2.036, -0.928, -3.543], [-1.825, -2.334, -1.5]],
 "forces": [[37.0, -25.0, 0.0], [-104.0, 7.0, 6.0], [-2041.0, 740.0, 775.0], [-24.0, 104.0, 53.0], [-72.0, 107.0, -41.0], [8.0, -26.0, 50.0], [4.0, 36.0, -14.0], [-12.0, -32.0, -9.0], [3.0, 6.0, -1.0], [6.0, 10.0, 15.0], [-19.0, -28.0, -7.0], [1.0, 8.0, -9.0], [-9.0, -4.0, -8.0], [14.0, 15.0, 0.0], [-15.0, -7.0, 19.0], [2207.0, -921.0, -841.0], [1.0, -8.0, 3.0], [7.0, 6.0, 11.0], [-3.0, -4.0, 1.0], [-2.0, 7.0, -8.0], [10.0, 4.0, 7.0], [5.0, 2.0, -1.0]]}